Calculated electron affinities of radicals (gas phase, 298.15 K, ±2 kJ/mol):

radical: anion; electron affinity (kJ/mol)
COC1CCC[C]1C=O: COC1CCC[C-]1C=O; 189
C#CCC(C=C)OC([CH2])=O: C#CCC(C=C)OC([CH2-])=O; 197
[CH2]C(=O)Oc1ccc(OC(C)=O)s1: [CH2-]C(=O)Oc1ccc(OC(C)=O)s1; 237
[C]#CCC(C=C)OC(C)=O: [C-]#CCC(C=C)OC(C)=O; 304